## Enthalpies of isomers, computed (isolated molecules, 298.15 K)

### C14H13F3O4 (±4 kJ/mol)

isomer: ΔH relative to the lowest isomer listed (kJ/mol)
O=C[C@H]1CC[C@H](OC(F)(F)F)[C@@H]1C(=O)Oc1ccccc1: 0.0
C=CC(=O)c1ccc(OC(F)(F)F)c([C@H](C)C(=O)OC)c1: 44.7

### C3H6N4O2 (±1.7 kJ/mol)

OCOCn1cnnn1: 0.0
ONCOc1nc[nH]n1: 27.5
CNc1nnc(NO)o1: 60.7